Relaxed molecules, calculated positions (Å). Atoms in no particular order

{"atoms": ["C", "H", "H", "H", "H", "H", "C", "Si", "Si", "H", "H", "C", "H", "H", "H", "C", "H", "O", "H", "H", "N", "H", "C", "C", "H"],
 "positions": [[1.457, 1.346, -2.424], [3.157, 0.647, -4.341], [0.366, -1.605, 2.911], [1.498, -1.017, -3.989], [-0.605, 2.304, 1.453], [3.37, -0.718, -2.414], [-2.578, -0.253, 2.125], [2.387, -0.073, -3.296], [-0.884, -0.153, 1.351], [1.758, 2.368, -2.653], [0.055, 1.523, 2.893], [0.141, -0.103, -1.252], [1.111, -1.614, 1.31], [-2.505, -0.248, 3.213], [-3.197, 0.595, 1.829], [-1.143, -0.224, -0.534], [0.958, 1.503, 1.376], [0.871, -1.041, -1.514], [-1.807, 0.594, -0.812], [-3.093, -1.167, 1.829], [0.514, 1.25, -1.559], [-1.6, -1.188, -0.76], [0.158, -1.617, 1.841], [-0.041, 1.442, 1.809], [-0.347, -2.555, 1.607]]}

SMILES: C[Si](C)(C)CC(=O)/N=C\[SiH3]

{"atoms": ["H", "C", "C", "C", "C", "H", "H", "C", "H", "N", "H", "H", "H", "C", "C", "H", "C", "H", "H", "O", "O", "H", "H", "H"],
 "positions": [[-0.843, -0.833, -3.181], [1.662, -0.414, -0.222], [-1.495, 0.837, -1.095], [-1.257, -1.406, -2.364], [0.976, 1.153, 3.099], [-2.34, 1.278, -1.629], [1.169, 2.222, 3.157], [-0.38, -1.552, -1.151], [-1.893, -2.228, -2.657], [1.064, 0.018, 0.954], [-2.436, -1.03, -0.541], [-1.454, 2.207, 0.307], [-0.508, -2.477, -0.601], [1.023, -1.062, -1.203], [1.793, 0.584, 1.966], [1.313, 0.705, 4.03], [-1.6, -0.652, -1.113], [1.606, -1.32, -2.077], [0.06, 0.133, 0.97], [-1.524, 1.252, 0.276], [3.009, 0.625, 1.958], [2.715, -0.177, -0.284], [-0.568, 1.158, -1.575], [-0.092, 0.985, 2.977]]}

SMILES: CC(=O)N/C=C\[C@@H]1C[C@@H]1CO

{"atoms": ["H", "H", "F", "H", "F", "C", "H", "H", "C", "C", "C", "H", "H", "C", "H", "H", "H", "C", "C", "C", "H", "Cl", "C", "H", "C", "C", "C", "H", "C", "H", "H"],
 "positions": [[0.335, -1.478, 0.694], [1.096, -2.573, -3.098], [0.496, -3.971, -1.822], [0.038, -0.37, -3.329], [1.609, -2.195, -1.22], [1.139, 2.857, 2.994], [-1.531, -0.081, -2.61], [-1.271, -3.086, -0.272], [0.667, -2.65, -2.098], [-1.298, -2.046, -0.596], [-0.525, -0.448, -2.396], [-1.254, -1.216, 1.388], [2.904, 1.665, 2.759], [-0.648, -1.915, -1.976], [1.151, 0.176, -1.184], [-2.352, -1.779, -0.709], [0.082, 1.482, -1.66], [0.104, 0.443, -1.327], [-0.632, 0.32, 0.011], [1.886, 1.826, 2.44], [1.89, 0.209, 1.05], [1.858, 3.878, 4.196], [-0.014, 1.21, 1.059], [-1.761, 2.424, 1.328], [-0.677, -1.142, 0.465], [-0.171, 3.08, 2.601], [1.304, 1.012, 1.478], [-1.664, 0.655, -0.145], [-0.737, 2.253, 1.636], [-1.287, -2.422, -2.705], [-0.737, 3.886, 3.043]]}

SMILES: FC(F)[C@H]1CC[C@@H](c2ccc(Cl)cc2)CC1